Computed bonds broken and formed (isolated molecules, 298.15 K, bond dissociation enthalpies in kJ/mol, machine-learned potential, ±2 kJ/mol):

O=P(O)(O)c1ccccn1 (2-phosphonopyridine) + OO (hydrogen peroxide) → Oc1ccccn1 (2-hydroxypyridine) + O=P(O)(O)O (phosphoric acid)
Broken: C-P in O=P(O)(O)c1ccccn1 (2-phosphonopyridine) 408, O-O in OO (hydrogen peroxide) 210
Formed: C-O in Oc1ccccn1 (2-hydroxypyridine) 481, P-O in O=P(O)(O)O (phosphoric acid) 516
ΔH = 618 - 997 = -379 kJ/mol